**Computed electron affinities of radicals (gas phase, 298.15 K, ±0.7 kcal/mol)**

radical,anion,electron affinity (kcal/mol)
[NH]Nc1c[nH]cn1,[NH-]Nc1c[nH]cn1,4.8
N[N]c1c[nH]cn1,N[N-]c1c[nH]cn1,15.9
[NH]Nc1cc(C(=O)Nc2cccc(F)c2)ccn1,[NH-]Nc1cc(C(=O)Nc2cccc(F)c2)ccn1,29.5
N[N]c1c[nH]nc1S(N)(=O)=O,N[N-]c1c[nH]nc1S(N)(=O)=O,32.9
N[N]c1cc(C=O)ccc1N,N[N-]c1cc(C=O)ccc1N,34.8
[NH]Nc1cc(C(F)F)cnc1C(O)N=Nc1cccnn1,[NH-]Nc1cc(C(F)F)cnc1C(O)N=Nc1cccnn1,42.1
N[N]c1cc(C(=O)Nc2cccc(F)c2)ccn1,N[N-]c1cc(C(=O)Nc2cccc(F)c2)ccn1,42.9
[NH]Nc1cc(CC(=O)c2nnc(Cl)c(C(N)=O)n2)nc(NN)c1,[NH-]Nc1cc(CC(=O)c2nnc(Cl)c(C(N)=O)n2)nc(NN)c1,43.9
[NH]Nc1cc(NN)cc(CC(=O)c2nnc(Cl)c(C(N)=O)n2)n1,[NH-]Nc1cc(NN)cc(CC(=O)c2nnc(Cl)c(C(N)=O)n2)n1,44.2
N[N]c1cc(C(F)F)cnc1C(O)N=Nc1cccnn1,N[N-]c1cc(C(F)F)cnc1C(O)N=Nc1cccnn1,49.9
N[N]c1cc(NN)cc(CC(=O)c2nnc(Cl)c(C(N)=O)n2)n1,N[N-]c1cc(NN)cc(CC(=O)c2nnc(Cl)c(C(N)=O)n2)n1,52.2
[NH]c1ccc(C=O)cc1NN,[NH-]c1ccc(C=O)cc1NN,54.2
N[N]c1cc(CC(=O)c2nnc(Cl)c(C(N)=O)n2)nc(NN)c1,N[N-]c1cc(CC(=O)c2nnc(Cl)c(C(N)=O)n2)nc(NN)c1,58.9
NNC1=C[N]N=C1S(N)(=O)=O,NNc1c[n-]nc1S(N)(=O)=O,70.5
NNc1cc([CH]C(=O)c2nnc(Cl)c(C(N)=O)n2)nc(NN)c1,NNc1cc([CH-]C(=O)c2nnc(Cl)c(C(N)=O)n2)nc(NN)c1,70.6
NNc1cc(C(=O)[N]c2cccc(F)c2)ccn1,NNc1cc(C(=O)[N-]c2cccc(F)c2)ccn1,76.7
[NH]S(=O)(=O)c1n[nH]cc1NN,[NH-]S(=O)(=O)c1n[nH]cc1NN,78.4
NNc1cc(C(F)F)cnc1C([O])N=Nc1cccnn1,NNc1cc(C(F)F)cnc1C([O-])N=Nc1cccnn1,79.1
[NH]C(=O)c1nc(C(=O)Cc2cc(NN)cc(NN)n2)nnc1Cl,[NH-]C(=O)c1nc(C(=O)Cc2cc(NN)cc(NN)n2)nnc1Cl,95.2